# Calculated electron affinities of radicals (isolated molecules, 298.15 K, machine-learned potential, ±0.018 eV)

radical,anion,electron affinity (eV)
[O]C(=O)OCO,O=C([O-])OCO,4.077
[O]C(=O)OCS,O=C([O-])OCS,4.038
O=C(O)OC[S],O=C(O)OC[S-],2.579
[O]C(=O)OC[N+](=O)[O-],O=C([O-])OC[N+](=O)[O-],4.503